## Electron affinities of radicals (computed, gas phase, 298.15 K, ±2 kJ/mol)

| radical | anion | electron affinity (kJ/mol) |
| --- | --- | --- |
| [CH2]C(=O)ON1CCN(Br)CC1 | [CH2-]C(=O)ON1CCN(Br)CC1 | 193.3 |
| [CH2]C(=O)ON1CCN(C(=O)O)CC1 | [CH2-]C(=O)ON1CCN(C(=O)O)CC1 | 195.3 |
| CC(=O)ON1CCN(C([O])=O)CC1 | CC(=O)ON1CCN(C(=O)[O-])CC1 | 352.3 |
| [CH2]C(=O)ON1CCN(C(C)C)CC1 | [CH2-]C(=O)ON1CCN(C(C)C)CC1 | 181.1 |